# Conformers (calculated, gas phase, atoms numbered as in the SMILES, hydrogens last, from a machine-learned potential, ±0.4 kJ/mol)

## FC(F)CSCC(F)F

{"conformer": "1", "shape": "F1-C2-C4-S5 -71°; C2-C4-S5-C6 81°; C4-S5-C6-C7 82°; S5-C6-C7-F8 -71°", "relative_energy_kj_per_mol": 0.00}
{"conformer": "2", "shape": "F1-C2-C4-S5 -175°; C2-C4-S5-C6 -77°; C4-S5-C6-C7 106°; S5-C6-C7-F8 63°", "relative_energy_kj_per_mol": 3.87}
{"conformer": "3", "shape": "F1-C2-C4-S5 -69°; C2-C4-S5-C6 82°; C4-S5-C6-C7 82°; S5-C6-C7-F8 -175°", "relative_energy_kj_per_mol": 5.45}
{"conformer": "4", "shape": "F1-C2-C4-S5 -173°; C2-C4-S5-C6 -165°; C4-S5-C6-C7 -77°; S5-C6-C7-F8 67°", "relative_energy_kj_per_mol": 9.61}
{"conformer": "5", "shape": "F1-C2-C4-S5 -175°; C2-C4-S5-C6 84°; C4-S5-C6-C7 84°; S5-C6-C7-F8 68°", "relative_energy_kj_per_mol": 11.99}

## C=COC(=O)CS(C)(=O)=O

{"conformer": "1", "shape": "C1-C2-O3-C4 179°; C2-O3-C4-O5 -2°; O3-C4-C6-S7 -110°; C4-C6-S7-C8 -69°", "relative_energy_kj_per_mol": 0.00}
{"conformer": "2", "shape": "C1-C2-O3-C4 174°; C2-O3-C4-O5 -4°; O3-C4-C6-S7 -72°; C4-C6-S7-C8 78°", "relative_energy_kj_per_mol": 4.99}
{"conformer": "3", "shape": "C1-C2-O3-C4 3°; C2-O3-C4-O5 -3°; O3-C4-C6-S7 -104°; C4-C6-S7-C8 -69°", "relative_energy_kj_per_mol": 12.15}

## CC(C)[C@H](F)Sc1nncc(C#CCO)c1NN

{"conformer": "1", "shape": "C1-C2-C4-F5 65°; C2-C4-S6-C7 -157°; C4-S6-C7-N8 48°; C13-C14-O15-H30 53°; C11-C16-N17-N18 -28°", "relative_energy_kj_per_mol": 0.00}
{"conformer": "2", "shape": "C1-C2-C4-F5 62°; C2-C4-S6-C7 -160°; C4-S6-C7-N8 45°; C13-C14-O15-H30 -179°; C11-C16-N17-N18 -28°", "relative_energy_kj_per_mol": 1.13}
{"conformer": "3", "shape": "C1-C2-C4-F5 -173°; C2-C4-S6-C7 -163°; C4-S6-C7-N8 52°; C13-C14-O15-H30 52°; C11-C16-N17-N18 -29°", "relative_energy_kj_per_mol": 1.36}
{"conformer": "4", "shape": "C1-C2-C4-F5 -57°; C2-C4-S6-C7 54°; C4-S6-C7-N8 -92°; C13-C14-O15-H30 54°; C11-C16-N17-N18 28°", "relative_energy_kj_per_mol": 2.62}
{"conformer": "5", "shape": "C1-C2-C4-F5 53°; C2-C4-S6-C7 -79°; C4-S6-C7-N8 -7°; C13-C14-O15-H30 -59°; C11-C16-N17-N18 24°", "relative_energy_kj_per_mol": 4.23}